Effects of one substituent (computed, isolated molecules, 298.15 K, ±2 kJ/mol):

**Bond dissociation enthalpy**

substituent: molecule | product | bond dissociation enthalpy (kJ/mol)
- mercapto: C=CCNC(=O)NCS | C=CC[NH] + O=[C]NCS | 403.1
- aminomethyl: C=CCNC(=O)NCCN | C=CC[NH] + NCCN[C]=O | 394.3
- cyclopropyl: C=CCNC(=O)NCC1CC1 | C=CC[NH] + O=[C]NCC1CC1 | 393.8
- ethynyl: C#CCNC(=O)NCC=C | C#CCN[C]=O + C=CC[NH] | 395.1
- cyano: C=CCNC(=O)NCC#N | C=CC[NH] + N#CCN[C]=O | 403.5
- acetamido: C=CCNC(=O)NCNC(C)=O | C=CC[NH] + CC(=O)NCN[C]=O | 402.8
- carbamoyl: C=CCNC(=O)NCC(N)=O | C=CC[NH] + NC(=O)CN[C]=O | 402.4
- acetyl: C=CCNC(=O)NCC(C)=O | C=CC[NH] + CC(=O)CN[C]=O | 396.7
- methylsulfonyl: C=CCNC(=O)NCS(C)(=O)=O | C=CC[NH] + CS(=O)(=O)CN[C]=O | 407.8
- tert-butyl: C=CCNC(=O)NCC(C)(C)C | C=CC[NH] + CC(C)(C)CN[C]=O | 392.7
- amino: C=CCNC(=O)NCN | C=CC[NH] + NCN[C]=O | 394.6
- methoxy: C=CCNC(=O)NCOC | C=CC[NH] + COCN[C]=O | 397.5
- methyl: C=CCNC(=O)NCC | C=CC[NH] + CCN[C]=O | 393.1
- H: C=CCNC(=O)NC | C=CC[NH] + CN[C]=O | 393.6
- acetoxy: C=CCNC(=O)NCOC(C)=O | C=CC[NH] + CC(=O)OCN[C]=O | 400.8
- methylthio: C=CCNC(=O)NCSC | C=CC[NH] + CSCN[C]=O | 396.2
- phenyl: C=CCNC(=O)NCc1ccccc1 | C=CC[NH] + O=[C]NCc1ccccc1 | 396.6
- formyl: C=CCNC(=O)NCC=O | C=CC[NH] + O=[C]NCC=O | 399.0
- benzyl: C=CCNC(=O)NCCc1ccccc1 | C=CC[NH] + O=[C]NCCc1ccccc1 | 396.9
- nitro: C=CCNC(=O)NC[N+](=O)[O-] | C=CC[NH] + O=[C]NC[N+](=O)[O-] | 413.6
- carboxy: C=CCNC(=O)NCC(=O)O | C=CC[NH] + O=[C]NCC(=O)O | 397.5
- chloro: C=CCNC(=O)NCCl | C=CC[NH] + O=[C]NCCl | 404.1
- isopropyl: C=CCNC(=O)NCC(C)C | C=CC[NH] + CC(C)CN[C]=O | 392.6
- methoxycarbonyl: C=CCNC(=O)NCC(=O)OC | C=CC[NH] + COC(=O)CN[C]=O | 396.0
- bromo: C=CCNC(=O)NCBr | C=CC[NH] + O=[C]NCBr | 405.9
- fluoro: C=CCNC(=O)NCF | C=CC[NH] + O=[C]NCF | 402.4
- trifluoromethyl: C=CCNC(=O)NCC(F)(F)F | C=CC[NH] + O=[C]NCC(F)(F)F | 401.3
- hydroxy: C=CCNC(=O)NCO | C=CC[NH] + O=[C]NCO | 405.4
- hydroxymethyl: C=CCNC(=O)NCCO | C=CC[NH] + O=[C]NCCO | 398.7
- dimethylamino: C=CCNC(=O)NCN(C)C | C=CC[NH] + CN(C)CN[C]=O | 400.2
- ethyl: C=CCNC(=O)NCCC | C=CC[NH] + CCCN[C]=O | 393.3
- vinyl: C=CCNC(=O)NCC=C | C=CC[NH] + C=CCN[C]=O | 394.3

- methyl: Cc1cnc(C)nc1 | Cc1[c]nc(C)nc1 + [H] | 441.1
- dimethylamino: Cc1cnc(N(C)C)nc1 | Cc1[c]nc(N(C)C)nc1 + [H] | 439.6
- amino: Cc1cnc(N)nc1 | Cc1[c]nc(N)nc1 + [H] | 443.0
- methylsulfonyl: Cc1cnc(S(C)(=O)=O)nc1 | Cc1[c]nc(S(C)(=O)=O)nc1 + [H] | 448.6
- mercapto: Cc1cnc(S)nc1 | Cc1[c]nc(S)nc1 + [H] | 444.9
- nitro: Cc1cnc([N+](=O)[O-])nc1 | Cc1[c]nc([N+](=O)[O-])nc1 + [H] | 450.6
- ethynyl: C#Cc1ncc(C)cn1 | C#Cc1n[c]c(C)cn1 + [H] | 444.1
- hydroxy: Cc1cnc(O)nc1 | Cc1[c]nc(O)nc1 + [H] | 445.3
- fluoro: Cc1cnc(F)nc1 | Cc1[c]nc(F)nc1 + [H] | 449.6
- aminomethyl: Cc1cnc(CN)nc1 | Cc1[c]nc(CN)nc1 + [H] | 441.7
- methoxy: COc1ncc(C)cn1 | COc1n[c]c(C)cn1 + [H] | 442.7
- vinyl: C=Cc1ncc(C)cn1 | C=Cc1n[c]c(C)cn1 + [H] | 441.1
- cyclopropyl: Cc1cnc(C2CC2)nc1 | Cc1[c]nc(C2CC2)nc1 + [H] | 441.9
- carbamoyl: Cc1cnc(C(N)=O)nc1 | Cc1[c]nc(C(N)=O)nc1 + [H] | 443.5
- ethyl: CCc1ncc(C)cn1 | CCc1n[c]c(C)cn1 + [H] | 441.2
- chloro: Cc1cnc(Cl)nc1 | Cc1[c]nc(Cl)nc1 + [H] | 447.4
- methylthio: CSc1ncc(C)cn1 | CSc1n[c]c(C)cn1 + [H] | 442.9
- formyl: Cc1cnc(C=O)nc1 | Cc1[c]nc(C=O)nc1 + [H] | 444.2
- acetoxy: CC(=O)Oc1ncc(C)cn1 | CC(=O)Oc1n[c]c(C)cn1 + [H] | 447.9
- hydroxymethyl: Cc1cnc(CO)nc1 | Cc1[c]nc(CO)nc1 + [H] | 444.3
- cyano: Cc1cnc(C#N)nc1 | Cc1[c]nc(C#N)nc1 + [H] | 448.9
- H: Cc1cncnc1 | Cc1[c]ncnc1 + [H] | 443.6
- tert-butyl: Cc1cnc(C(C)(C)C)nc1 | Cc1[c]nc(C(C)(C)C)nc1 + [H] | 438.3
- carboxy: Cc1cnc(C(=O)O)nc1 | Cc1[c]nc(C(=O)O)nc1 + [H] | 446.5
- trifluoromethyl: Cc1cnc(C(F)(F)F)nc1 | Cc1[c]nc(C(F)(F)F)nc1 + [H] | 447.8
- bromo: Cc1cnc(Br)nc1 | Cc1[c]nc(Br)nc1 + [H] | 447.2
- phenyl: Cc1cnc(-c2ccccc2)nc1 | Cc1[c]nc(-c2ccccc2)nc1 + [H] | 441.3
- methoxycarbonyl: COC(=O)c1ncc(C)cn1 | COC(=O)c1n[c]c(C)cn1 + [H] | 443.6
- acetamido: CC(=O)Nc1ncc(C)cn1 | CC(=O)Nc1n[c]c(C)cn1 + [H] | 444.8
- acetyl: CC(=O)c1ncc(C)cn1 | CC(=O)c1n[c]c(C)cn1 + [H] | 442.2
- benzyl: Cc1cnc(Cc2ccccc2)nc1 | Cc1[c]nc(Cc2ccccc2)nc1 + [H] | 442.5
- isopropyl: Cc1cnc(C(C)C)nc1 | Cc1[c]nc(C(C)C)nc1 + [H] | 440.7

**Hydrolysis of the C(=O)-O bond with O**

substituent: molecule | product | reaction enthalpy (kJ/mol)
- nitro: CCCOC(=O)C(N)[N+](=O)[O-] | CCCO + NC(C(=O)O)[N+](=O)[O-] | 28.6
- cyano: CCCOC(=O)C(N)C#N | CCCO + N#CC(N)C(=O)O | 26.7
- bromo: CCCOC(=O)C(N)Br | CCCO + NC(Br)C(=O)O | 26.7
- carboxy: CCCOC(=O)C(N)C(=O)O | CCCO + NC(C(=O)O)C(=O)O | 14.9
- hydroxy: CCCOC(=O)C(N)O | CCCO + NC(O)C(=O)O | 18.5
- carbamoyl: CCCOC(=O)C(N)C(N)=O | CCCO + NC(=O)C(N)C(=O)O | 5.6
- H: CCCOC(=O)CN | CCCO + NCC(=O)O | 20.2
- ethynyl: C#CC(N)C(=O)OCCC | C#CC(N)C(=O)O + CCCO | 24.2
- phenyl: CCCOC(=O)C(N)c1ccccc1 | CCCO + NC(C(=O)O)c1ccccc1 | 26.1
- isopropyl: CCCOC(=O)C(N)C(C)C | CC(C)C(N)C(=O)O + CCCO | 21.9
- aminomethyl: CCCOC(=O)C(N)CN | CCCO + NCC(N)C(=O)O | 12.3
- tert-butyl: CCCOC(=O)C(N)C(C)(C)C | CC(C)(C)C(N)C(=O)O + CCCO | 23.6
- trifluoromethyl: CCCOC(=O)C(N)C(F)(F)F | CCCO + NC(C(=O)O)C(F)(F)F | 25.6
- acetamido: CCCOC(=O)C(N)NC(C)=O | CC(=O)NC(N)C(=O)O + CCCO | 11.2
- hydroxymethyl: CCCOC(=O)C(N)CO | CCCO + NC(CO)C(=O)O | 20.2
- fluoro: CCCOC(=O)C(N)F | CCCO + NC(F)C(=O)O | 23.9
- vinyl: C=CC(N)C(=O)OCCC | C=CC(N)C(=O)O + CCCO | 22.2
- acetyl: CCCOC(=O)C(N)C(C)=O | CC(=O)C(N)C(=O)O + CCCO | 11.0
- methylsulfonyl: CCCOC(=O)C(N)S(C)(=O)=O | CCCO + CS(=O)(=O)C(N)C(=O)O | 27.8
- mercapto: CCCOC(=O)C(N)S | CCCO + NC(S)C(=O)O | 23.4
- methoxy: CCCOC(=O)C(N)OC | CCCO + COC(N)C(=O)O | 21.8
- amino: CCCOC(=O)C(N)N | CCCO + NC(N)C(=O)O | 15.4
- formyl: CCCOC(=O)C(N)C=O | CCCO + NC(C=O)C(=O)O | 14.7
- cyclopropyl: CCCOC(=O)C(N)C1CC1 | CCCO + NC(C(=O)O)C1CC1 | 21.1
- methyl: CCCOC(=O)C(C)N | CC(N)C(=O)O + CCCO | 21.1
- ethyl: CCCOC(=O)C(N)CC | CCC(N)C(=O)O + CCCO | 20.7
- benzyl: CCCOC(=O)C(N)Cc1ccccc1 | CCCO + NC(Cc1ccccc1)C(=O)O | 22.2
- dimethylamino: CCCOC(=O)C(N)N(C)C | CCCO + CN(C)C(N)C(=O)O | 23.2
- chloro: CCCOC(=O)C(N)Cl | CCCO + NC(Cl)C(=O)O | 25.0
- methylthio: CCCOC(=O)C(N)SC | CCCO + CSC(N)C(=O)O | 25.0